## Calculated enthalpies of isomers (isolated molecules, 298.15 K)

### C14H14O (±0.7 kcal/mol)

| isomer | relative enthalpy (kcal/mol) |
| --- | --- |
| OCc1cccc(Cc2ccccc2)c1 | 0.0 |
| Cc1cccc(COc2ccccc2)c1 | 4.2 |
| Cc1ccc(C/C=C/c2ccco2)cc1 | 19.2 |
| COc1ccc2cccc(C3CC3)c2c1 | 19.2 |
| C=C(C)c1cccc(Cc2ccco2)c1 | 20.5 |
| Cc1ccc([C@H]2C=C[C@H](C=O)C=C2)cc1 | 22.0 |
| c1cc(-c2ccco2)cc(C2CCC2)c1 | 26.2 |
| c1coc(-c2ccc(C3CCC3)cc2)c1 | 26.3 |
| C=C/C=C(/C(=C)C)C(=O)c1ccccc1 | 30.8 |
| C#CC[C@@H]1CCC=C1Oc1ccccc1 | 55.2 |
| C#CC(=C)CO/C=C\c1ccc(C)cc1 | 68.7 |
| C#CC/C=C/C(=C)c1ccc(OC)cc1 | 70.5 |

### C5H8O (±0.16 kcal/mol)

| isomer | relative enthalpy (kcal/mol) |
| --- | --- |
| C=C(C)/C=C/O | 0.0 |
| C=C(C)/C=C\O | 0.8 |

### C14H19N5O5 (±1 kcal/mol)

| isomer | relative enthalpy (kcal/mol) |
| --- | --- |
| COC(=O)[C@@H]1[C@@H](COC(=O)Oc2ncn[nH]2)CCCCCN1C#N | 0.0 |
| O=C(Oc1cc(CCO)[nH]n1)[C@@H]1CCC[C@@H](Oc2nc[nH]n2)OC1 | 8.3 |
| CO[C@@H]1[C@H](C)[C@@H](CCO)[C@@H](OC(=O)c2cnncn2)N1[C@H](O)C#N | 31.1 |